# Reaction thermochemistry (calculated, isolated molecules, 298.15 K, ±0.03 eV)

reaction: heat of reaction (eV) | Gibbs energy of reaction (eV) | log10 K
- COC(=O)NC(=S)NN + chlorine, ClCl ⇌ NNC(=S)NC(=O)OCCl + hydrogen chloride, Cl: -1.191 | -1.152 | 19.5
- CCc1cscc1C(=O)OC + chlorine, ClCl ⇌ CCc1c(C(=O)OC)csc1Cl + hydrogen chloride, Cl: -1.123 | -1.109 | 18.7
- Nc1ccc(COCC2CCC2)cc1 + hydrogen, [H][H] ⇌ CCCCCOCc1ccc(N)cc1: -1.468 | -1.139 | 19.2